Computed bonds broken and formed (isolated molecules, 298.15 K, bond dissociation enthalpies in kJ/mol, from a machine-learned potential, ±2 kJ/mol):

CC(=O)CCCF + C (methane) -> CCCF + CC(C)=O (acetone): ΔH 14.2 kJ/mol
  broken: C-C in CC(=O)CCCF 359.0, C-H in C (methane) 438.0
  formed: C-C in CCCF 379.6, C-H in CC(C)=O (acetone) 403.2

CC(=O)NCCCF + CCl (chloromethane) -> C (methane) + CC(=O)NC(Cl)CCF: ΔH -32.3 kJ/mol
  broken: H-C in CC(=O)NCCCF 387.2, C-Cl in CCl (chloromethane) 349.7
  formed: H-C in C (methane) 438.0, C-Cl in CC(=O)NC(Cl)CCF 331.2

CC(=O)OCCCC=O + CCl (chloromethane) -> C (methane) + CC(=O)OC(Cl)CCC=O: ΔH -28.1 kJ/mol
  broken: H-C in CC(=O)OCCCC=O 412.5, C-Cl in CCl (chloromethane) 349.7
  formed: H-C in C (methane) 438.0, C-Cl in CC(=O)OC(Cl)CCC=O 352.3